Computed reaction enthalpies from bond strengths (gas phase, 298.15 K, bond dissociation enthalpies in kJ/mol, from a machine-learned potential, ±2 kJ/mol):

CC(=O)NCN(C)c1nc[nH]n1 + hydrogen ([H][H]) -> CC(=O)NCNc1nc[nH]n1 + methane (C): ΔH -75.2 kJ/mol
  broken: N-C in CC(=O)NCN(C)c1nc[nH]n1 331.0, H-H in hydrogen ([H][H]) 435.4
  formed: N-H in CC(=O)NCNc1nc[nH]n1 403.6, C-H in methane (C) 438.0